Binding of pairs of molecules, computed (isolated molecules, best geometry found, against the relaxed molecules far apart, ±0.004 eV)

pair                                           energy gained on contact (eV)
O=CBr with bromomethane, CBr                   0.157
CC(C)N1CC1 with formamide, NC=O                0.426
nitrogen, N#N with cyclopentadiene, C1=CCC=C1  0.062
F/C=C/C1CC1 with methane, C                    0.057
OCC1=CCC1 with OC=O                            0.401
ammonium, [NH4+] with ammonia, N               1.139
CC(C)/C=C/Br with furan, c1ccoc1               0.170
dimethyl sulfide, CSC with acetamide, CC(N)=O  0.249
O=CCCl with acetic acid, CC(=O)O               0.391
ethanol, CCO with [SiH4]                       0.105
CCC[C@@H](N)O with thiophene, c1ccsc1          0.155
CC(C)=C=O with pyrrole, c1cc[nH]c1             0.221